# Enthalpies of homolysis (computed, isolated molecules, 298.15 K, some bonds left out, ±0.6 kcal/mol)

## CC(O)C[N+](=O)[O-]

bond: radicals formed, enthalpy of homolysis (kcal/mol)
- O-H: CC([O])C[N+](=O)[O-] + [H], 108.8
- C-H: [CH2]C(O)C[N+](=O)[O-] + [H], 103.0
- C-H: CC(O)[CH][N+](=O)[O-] + [H], 98.7
- C-O: C[CH]C[N+](=O)[O-] + [OH], 96.3
- C-H: C[C](O)C[N+](=O)[O-] + [H], 93.6
- C-C: C[CH]O + [CH2][N+](=O)[O-], 88.6
- C-C: [CH3] + O=[N+]([O-])C[CH]O, 86.6
- C-N: [CH2]C(C)O + O=[N+][O-], 63.5

## CC(=O)NC1CCC(c2ccc(N)cc2)C1

- C-H: CC(=O)NC1CCC(c2c[c]c(N)cc2)C1 + [H], 112.9
- C-H: CC(=O)NC1CCC(c2[c]cc(N)cc2)C1 + [H], 111.8
- N-H: CC(=O)[N]C1CCC(c2ccc(N)cc2)C1 + [H], 106.3
- C-N: CC(=O)NC1CCC(c2cc[c]cc2)C1 + [NH2], 103.7
- C-C: CC(=O)NC1C[CH]CC1 + Nc1cc[c]cc1, 99.6
- C-H: [CH2]C(=O)NC1CCC(c2ccc(N)cc2)C1 + [H], 98.5
- C-H: CC(=O)NC1[CH]CC(c2ccc(N)cc2)C1 + [H], 97.2
- C-H: CC(=O)NC1[CH]C(c2ccc(N)cc2)CC1 + [H], 96.4
- C-H: CC(=O)NC1C[CH]C(c2ccc(N)cc2)C1 + [H], 96.3
- C-N: C[C]=O + [NH]C1CCC(c2ccc(N)cc2)C1, 95.8
- C-N: CC([NH])=O + Nc1ccc(C2C[CH]CC2)cc1, 93.2
- C-H: CC(=O)N[C]1CCC(c2ccc(N)cc2)C1 + [H], 93.1
- N-H: CC(=O)NC1CCC(c2ccc([NH])cc2)C1 + [H], 89.5
- C-C: [CH3] + Nc1ccc(C2CCC(N[C]=O)C2)cc1, 87.8
- C-H: CC(=O)NC1CC[C](c2ccc(N)cc2)C1 + [H], 82.2

## CS(=O)(=O)c1cccc(C(F)(F)F)c1

- C-F: CS(=O)(=O)c1cccc([C](F)F)c1 + [F], 118.6
- C-H: CS(=O)(=O)c1[c]c(C(F)(F)F)ccc1 + [H], 115.8
- C-H: CS(=O)(=O)c1[c]ccc(C(F)(F)F)c1 + [H], 114.9
- C-H: CS(=O)(=O)c1cc[c]c(C(F)(F)F)c1 + [H], 114.5
- C-H: CS(=O)(=O)c1c[c]cc(C(F)(F)F)c1 + [H], 113.8
- C-C: CS(=O)(=O)c1c[c]ccc1 + F[C](F)F, 109.4
- C-H: [CH2]S(=O)(=O)c1cccc(C(F)(F)F)c1 + [H], 104.4
- C-S: C[S](=O)=O + FC(F)(F)c1c[c]ccc1, 82.0
- C-S: [CH3] + O=[S](=O)c1cccc(C(F)(F)F)c1, 72.3

## O=CCNC(=O)NCCc1ccccc1

- C-H: O=CCNC(=O)NCCc1[c]cccc1 + [H], 112.9
- C-H: O=CCNC(=O)NCCc1cc[c]cc1 + [H], 112.8
- C-H: O=CCNC(=O)NCCc1c[c]ccc1 + [H], 112.6
- C-C: [CH2]CNC(=O)NCC=O + [c]1ccccc1, 104.4
- N-H: O=CC[N]C(=O)NCCc1ccccc1 + [H], 103.9
- N-H: O=CCNC(=O)[N]CCc1ccccc1 + [H], 103.3
- C-N: O=[C]NCC=O + [NH]CCc1ccccc1, 95.9
- C-N: [NH]CC=O + O=[C]NCCc1ccccc1, 95.0
- C-H: O=CCNC(=O)N[CH]Cc1ccccc1 + [H], 93.6
- C-N: [NH]C(=O)NCC=O + [CH2]Cc1ccccc1, 93.1
- C-H: O=CCNC(=O)NC[CH]c1ccccc1 + [H], 91.4
- C-H: O=[C]CNC(=O)NCCc1ccccc1 + [H], 90.0
- C-N: [CH2]C=O + [NH]C(=O)NCCc1ccccc1, 84.1
- C-H: O=C[CH]NC(=O)NCCc1ccccc1 + [H], 78.3
- C-C: [CH]=O + [CH2]NC(=O)NCCc1ccccc1, 77.4
- C-C: [CH2]NC(=O)NCC=O + [CH2]c1ccccc1, 72.5

## O=C1NC(c2ccco2)C1c1ccncc1

- C-H: O=C1NC(c2[c]cco2)C1c1ccncc1 + [H], 120.3
- C-H: O=C1NC(c2c[c]co2)C1c1ccncc1 + [H], 120.2
- C-H: O=C1NC(c2cc[c]o2)C1c1ccncc1 + [H], 120.2
- C-H: O=C1NC(c2ccco2)C1c1[c]cncc1 + [H], 113.1
- C-C: O=C1N[CH]C1c1ccncc1 + [c]1ccco1, 111.4
- N-H: O=C1[N]C(c2ccco2)C1c1ccncc1 + [H], 109.5
- C-H: O=C1NC(c2ccco2)C1c1c[c]ncc1 + [H], 107.3
- C-C: O=C1[CH]C(c2ccco2)N1 + [c]1ccncc1, 104.1
- C-H: O=C1NC(c2ccco2)[C]1c1ccncc1 + [H], 88.2
- C-H: O=C1N[C](c2ccco2)C1c1ccncc1 + [H], 85.0

## C#CCOC(=O)C(N)c1ccccc1

- C-H: [C]#CCOC(=O)C(N)c1ccccc1 + [H], 133.7
- C-C: [C]#C + [CH2]OC(=O)C(N)c1ccccc1, 121.3
- C-H: C#CCOC(=O)C(N)c1[c]cccc1 + [H], 113.0
- C-H: C#CCOC(=O)C(N)c1cc[c]cc1 + [H], 112.9
- C-H: C#CCOC(=O)C(N)c1c[c]ccc1 + [H], 112.7
- N-H: C#CCOC(=O)C([NH])c1ccccc1 + [H], 101.2
- C-O: C#CC[O] + NC([C]=O)c1ccccc1, 100.1
- C-H: C#C[CH]OC(=O)C(N)c1ccccc1 + [H], 87.8
- C-C: C#CCOC(=O)[CH]N + [c]1ccccc1, 82.5
- C-O: C#C[CH2] + NC(C([O])=O)c1ccccc1, 74.8
- C-C: C#CCO[C]=O + N[CH]c1ccccc1, 74.2
- C-H: C#CCOC(=O)[C](N)c1ccccc1 + [H], 74.1
- C-N: C#CCOC(=O)[CH]c1ccccc1 + [NH2], 70.0

## CC(C)c1ccc(F)[nH]1

- C-F: CC(C)c1cc[c][nH]1 + [F], 128.8
- C-H: CC(C)c1c[c]c(F)[nH]1 + [H], 121.1
- C-H: CC(C)c1[c]cc(F)[nH]1 + [H], 119.3
- C-C: C[CH]C + Fc1cc[c][nH]1, 109.0
- C-H: [CH2]C(C)c1ccc(F)[nH]1 + [H], 101.3
- C-H: C[C](C)c1ccc(F)[nH]1 + [H], 83.6
- N-H: CC(C)C1=CC=C(F)[N]1 + [H], 82.4
- C-C: [CH3] + C[CH]c1ccc(F)[nH]1, 74.0

## C[Si](C)(C)C(=NO)c1cocn1

- C-H: C[Si](C)(C)C(=NO)c1[c]ocn1 + [H], 122.0
- C-H: C[Si](C)(C)C(=NO)c1co[c]n1 + [H], 119.1
- C-H: [CH2][Si](C)(C)C(=NO)c1cocn1 + [H], 101.3
- C-Si: C[Si](C)C + ON=[C]c1cocn1, 100.1
- C-Si: [CH3] + C[Si](C)C(=NO)c1cocn1, 92.4
- O-H: C[Si](C)(C)C(=N[O])c1cocn1 + [H], 81.9
- N-O: C[Si](C)(C)C(=[N])c1cocn1 + [OH], 61.1